Electron affinities of radicals (calculated, isolated molecules, 298.15 K, from a machine-learned potential, ±0.5 kcal/mol)

radical,anion,electron affinity (kcal/mol)
COC1[CH]C(=O)N(SC)CC1,COC1[CH-]C(=O)N(SC)CC1,48.0
O=C1OC(O)C[C]1Cl,O=C1OC(O)C[C-]1Cl,50.2
N=C([O])CCc1ccccc1,N=C([O-])CCc1ccccc1,65.7